Enthalpies of isomers, computed (isolated molecules, 298.15 K, ±0.2 kcal/mol)

**C12H18O**

isomer	enthalpy above the lowest of these (kcal/mol)
C=C[C@@H](OC/C=C\C(=C)C)C1CC1	3.1
C=C[C@@H](OC/C=C/C(=C)C)C1CC1	0.0

**C13H12FNO2**

isomer	enthalpy above the lowest of these (kcal/mol)
O=[N+]([O-])c1ccc(/C=C/C=C\C=C/CF)cc1	3.4
O=[N+]([O-])c1ccc(/C=C/C=C/C=C\CF)cc1	1.7
O=[N+]([O-])c1ccc(/C=C/C=C\C=C\CF)cc1	1.2
O=[N+]([O-])c1ccc(/C=C/C=C/C=C/CF)cc1	0.0

**C7H14O**

isomer	enthalpy above the lowest of these (kcal/mol)
C[C@@H]1CC[C@@H]1CCO	1.5
C[C@@H]1CC[C@H]1CCO	0.0

**C10H20N2O**

isomer	enthalpy above the lowest of these (kcal/mol)
CN(C)[C@@H]1CC[C@H]2CCNC[C@H]2O1	4.0
CN(C)[C@@H]1CC[C@@H]2CCNC[C@@H]2O1	2.3
CN(C)[C@@H]1CC[C@@H]2CCNC[C@H]2O1	1.9
CN(C)[C@@H]1CC[C@H]2CCNC[C@@H]2O1	0.0